Calculated forces (±0.9 kJ/mol/Å), one bond to hydrogen stretched or pressed. Atoms in the order of the SMILES, hydrogens last

| molecule | bond | relaxed length (Å) | length (Å) | force on H, away from its neighbour (kJ/mol/Å) | energy above the relaxed shape (kJ/mol) |
| --- | --- | --- | --- | --- | --- |
| O=C1[C@H](Br)CC[C@@H]1c1ccc(F)cc1 | C5–H16 | 1.094 | 0.962 | 602.0 | 34.6 |
| COC(=O)COCOCc1ccccc1 | C1–H17 | 1.087 | 1.195 | -258.4 | 15.5 |
| C#CCCC(=O)OCC(C)(C)C | C8–H19 | 1.091 | 1.309 | -373.7 | 50.4 |
| CC/N=C/C=C\CN | C2–H12 | 1.098 | 1.426 | -391.6 | 88.4 |
| CC(=O)C[C@@H]1C(=O)NC(=O)[C@H]1S(C)(=O)=O | C1–H16 | 1.089 | 1.415 | -437.0 | 96.4 |
| N#CC[C@@H](F)CB(O)O | C4–H12 | 1.090 | 1.417 | -425.6 | 94.9 |